## Electron affinities of radicals, computed (isolated molecules, 298.15 K, machine-learned potential, ±0.6 kcal/mol)

radical	anion	electron affinity (kcal/mol)
Cc1ccc(COC(=O)[CH]C2CC2)cc1	Cc1ccc(COC(=O)[CH-]C2CC2)cc1	37.3
CN1CC(N(C)C)[CH]C1=O	CN1CC(N(C)C)[CH-]C1=O	39.2
CC(=O)C[C](C#N)c1ccc(C)cc1	CC(=O)C[C-](C#N)c1ccc(C)cc1	49.1
C#C[CH]C(=O)Oc1ccccc1	C#C[CH-]C(=O)Oc1ccccc1	54.8
[CH2]C(=O)CC(C#N)c1ccc(C)cc1	[CH2-]C(=O)CC(C#N)c1ccc(C)cc1	57.4
CC(=O)[CH]C(C#N)c1ccc(C)cc1	CC(=O)[CH-]C(C#N)c1ccc(C)cc1	57.9
CSC1=C[N]C(Cc2ccccc2)=N1	CSc1c[n-]c(Cc2ccccc2)n1	58.1
[CH2]C(=O)Oc1ccncc1C(C)(C)C	[CH2-]C(=O)Oc1ccncc1C(C)(C)C	58.4
C=COCC(=C)C([NH])=O	C=COCC(=C)C([NH-])=O	72.2
[C]#CCC(=O)Oc1ccccc1	[C-]#CCC(=O)Oc1ccccc1	76.5
[O]C(=O)C(Cc1ccc(F)cc1)[N+](=O)[O-]	O=C([O-])C(Cc1ccc(F)cc1)[N+](=O)[O-]	102.8